**Bond lengths and angles, calculated (gas phase, atoms numbered as in the SMILES, hydrogens last)**

CC(C)C/N=C/CN

bond	length (Å)
C1-C2	1.523
C2-C3	1.522
C2-C4	1.526
C4-N5	1.452
N5=C6	1.266
C6-C7	1.505
C7-N8	1.449
C1-H9	1.089
C1-H10	1.090
C1-H11	1.092
C2-H12	1.094
C3-H13	1.092
C3-H14	1.090
C3-H15	1.088
C4-H16	1.098
C4-H17	1.094
C6-H18	1.099
C7-H19	1.093
C7-H20	1.093
N8-H21	1.012
N8-H22	1.013

angle	value (degrees)
C1-C2-C3	110.9
C1-C2-C4	109.7
C3-C2-C4	111.4
C2-C4-N5	111.3
C4-N5-C6	117.3
N5-C6-C7	122.3
C6-C7-N8	116.6

CC(C)C/N=C/Oc1ccccc1

bond	length (Å)
C1-C2	1.523
C2-C3	1.523
C2-C4	1.529
C4-N5	1.452
N5=C6	1.256
C6-O7	1.354
O7-C8	1.393
C8:C9	1.386
C9:C10	1.390
C10:C11	1.392
C11:C12	1.390
C12:C13	1.391
C13:C8	1.384
C1-H14	1.089
C1-H15	1.090
C1-H16	1.090
C2-H17	1.094
C3-H18	1.091
C3-H19	1.090
C3-H20	1.089
C4-H21	1.092
C4-H22	1.099
C6-H23	1.090
C9-H24	1.080
C10-H25	1.081
C11-H26	1.080
C12-H27	1.081
C13-H28	1.080

angle	value (degrees)
C1-C2-C3	111.1
C1-C2-C4	111.2
C3-C2-C4	111.1
C2-C4-N5	111.0
C4-N5-C6	116.8
N5-C6-O7	123.9
C6-O7-C8	116.2
O7-C8-C9	119.3
O7-C8-C13	119.0
C9-C8-C13	121.6
C8-C9-C10	119.0
C9-C10-C11	120.2
C10-C11-C12	119.9
C11-C12-C13	120.3

CC(C)C/N=C\Oc1ccccc1

bond	length (Å)
C1-C2	1.523
C2-C3	1.523
C2-C4	1.527
C4-N5	1.455
N5=C6	1.256
C6-O7	1.373
O7-C8	1.378
C8:C9	1.389
C9:C10	1.388
C10:C11	1.392
C11:C12	1.389
C12:C13	1.392
C13:C8	1.389
C1-H14	1.092
C1-H15	1.090
C1-H16	1.089
C2-H17	1.093
C3-H18	1.092
C3-H19	1.090
C3-H20	1.090
C4-H21	1.091
C4-H22	1.094
C6-H23	1.086
C9-H24	1.080
C10-H25	1.081
C11-H26	1.080
C12-H27	1.081
C13-H28	1.081

angle	value (degrees)
C1-C2-C3	110.8
C1-C2-C4	111.3
C3-C2-C4	109.6
C2-C4-N5	110.8
C4-N5-C6	119.6
N5-C6-O7	124.5
C6-O7-C8	116.6
O7-C8-C9	117.2
O7-C8-C13	121.7
C9-C8-C13	121.1
C8-C9-C10	119.2
C9-C10-C11	120.4
C10-C11-C12	119.7
C11-C12-C13	120.5

CC(C)C/N=C\[SiH3]

bond	length (Å)
C1-C2	1.522
C2-C3	1.522
C2-C4	1.526
C4-N5	1.450
N5=C6	1.277
C6-Si7	1.897
C1-H8	1.089
C1-H9	1.093
C1-H10	1.090
C2-H11	1.092
C3-H12	1.090
C3-H13	1.089
C3-H14	1.092
C4-H15	1.101
C4-H16	1.092
C6-H17	1.092
Si7-H18	1.476
Si7-H19	1.475
Si7-H20	1.475

angle	value (degrees)
C1-C2-C3	111.1
C1-C2-C4	110.9
C3-C2-C4	109.7
C2-C4-N5	111.0
C4-N5-C6	118.9
N5-C6-Si7	128.4